## Computed reaction enthalpies from bond strengths (isolated molecules, 298.15 K, bond dissociation enthalpies in kJ/mol, ±1.9 kJ/mol)

CC(Cl)CC#N + BrBr (bromine) → Br (hydrogen bromide) + CC(Cl)(Br)CC#N: ΔH -33 kJ/mol
  broken: H-C in CC(Cl)CC#N 407, Br-Br in BrBr (bromine) 192
  formed: H-Br in Br (hydrogen bromide) 365, C-Br in CC(Cl)(Br)CC#N 267